**Computed geometry and vibrations (isolated molecules, Å, at the energy minimum)**

O=C(Nc1ccccc1)c1c[nH]cn1, C10H9N3O

Vibrational wavenumbers, cm⁻¹: 40, 48, 93, 95, 197, 215, 270, 306, 344, 414, 506, 516, 558, 595, 626, 638, 660, 680, 706, 763, 768, 813, 829, 848, 851, 882, 921, 948, 980, 984, 1005, 1016, 1050, 1087, 1107, 1130, 1172, 1180, 1198, 1250, 1274, 1314, 1348, 1357, 1366, 1463, 1479, 1533, 1534, 1575, 1614, 1648, 1655, 1745, 3170, 3186, 3195, 3210, 3252, 3267, 3298, 3572, 3675
Zero-point energy: 4.898 eV
Entropy at 298.15 K (vibrations below 60 cm^-1 counted as 60): 440.2 J/(mol K)
Rotational constants (GHz): 2.369, 0.329, 0.289

23
C10H9N3O
C 1.181 0.348 0.205
H -0.657 2.282 0.840
H -4.531 -0.497 -0.483
N 4.238 -1.511 -0.311
C 2.285 -0.592 -0.086
H 3.494 -3.369 -1.071
H 0.001 -1.129 -0.441
N -0.038 -0.187 -0.079
C -1.505 1.684 0.555
C 3.270 -2.382 -0.708
H -2.245 -1.388 -0.684
C -1.305 0.392 0.067
C -3.899 1.404 0.296
C -2.803 2.174 0.664
H 5.227 -1.685 -0.310
C -2.405 -0.387 -0.304
H -4.900 1.799 0.386
N 2.076 -1.860 -0.586
O 1.390 1.465 0.649
H 4.148 0.503 0.456
C -3.692 0.117 -0.191
C 3.620 -0.358 0.091
H -2.951 3.175 1.044

O=C(Nc1ccccc1)c1c[nH]nn1, C9H8N4O

Vibrational wavenumbers, cm⁻¹: 38, 49, 91, 92, 198, 212, 274, 306, 344, 413, 499, 515, 596, 603, 625, 645, 658, 704, 724, 767, 774, 832, 847, 849, 887, 922, 983, 986, 1006, 1015, 1029, 1050, 1052, 1109, 1124, 1173, 1193, 1200, 1271, 1276, 1320, 1344, 1356, 1368, 1478, 1495, 1534, 1576, 1615, 1651, 1655, 1749, 3171, 3188, 3197, 3211, 3253, 3305, 3576, 3668
Zero-point energy: 4.565 eV
Entropy at 298.15 K (vibrations below 60 cm^-1 counted as 60): 439.1 J/(mol K)
Rotational constants (GHz): 2.387, 0.327, 0.287

22
C9H8N4O
H 1.280 -0.027 0.506
C -0.404 -1.526 -3.623
H -2.085 -0.080 -1.043
N 0.317 0.021 0.208
H 1.709 -1.926 -3.630
C 0.169 1.011 2.346
C 1.086 -1.010 -1.803
H -2.457 -1.000 -3.304
H 0.709 2.177 5.191
C -1.460 -1.005 -2.887
H -0.571 -1.927 -4.612
N 0.679 1.775 4.272
C 0.021 -0.487 -1.067
N 1.506 0.852 2.552
C 0.874 -1.526 -3.072
C -0.376 1.607 3.454
O -1.726 0.757 0.974
H 2.082 -1.008 -1.377
H -1.380 1.900 3.694
N 1.818 1.317 3.723
C -1.264 -0.484 -1.611
C -0.526 0.588 1.110